Reaction enthalpies from bond strengths (calculated, gas phase, 298.15 K, bond dissociation enthalpies in kJ/mol, machine-learned potential, ±2 kJ/mol)

O=CN1CCN(Br)CC1 + N (ammonia) → NN1CCN(Br)CC1 + C=O (formaldehyde)
Broken: N-C in O=CN1CCN(Br)CC1 389.8, N-H in N (ammonia) 448.6
Formed: N-N in NN1CCN(Br)CC1 269.7, C-H in C=O (formaldehyde) 368.5
ΔH = 838.4 - 638.2 = 200.2 kJ/mol

O=CN1CCN(C(F)(F)F)CC1 + CCl (chloromethane) → CN1CCN(C(F)(F)F)CC1 + O=CCl
Broken: N-C in O=CN1CCN(C(F)(F)F)CC1 395.7, C-Cl in CCl (chloromethane) 349.7
Formed: N-C in CN1CCN(C(F)(F)F)CC1 341.9, C-Cl in O=CCl 347.1
ΔH = 745.4 - 689.0 = 56.4 kJ/mol

O=CN1CCN(C=O)CC1 + BrBr (bromine) → O=CN1CCN(Br)CC1 + O=CBr
Broken: N-C in O=CN1CCN(C=O)CC1 394.4, Br-Br in BrBr (bromine) 192.5
Formed: N-Br in O=CN1CCN(Br)CC1 197.7, C-Br in O=CBr 283.1
ΔH = 586.9 - 480.8 = 106.1 kJ/mol

O=CN1CCN(Cl)CC1 + Br (hydrogen bromide) → O=CN1CCN(Br)CC1 + Cl (hydrogen chloride)
Broken: N-Cl in O=CN1CCN(Cl)CC1 246.1, Br-H in Br (hydrogen bromide) 364.7
Formed: N-Br in O=CN1CCN(Br)CC1 197.7, Cl-H in Cl (hydrogen chloride) 431.1
ΔH = 610.8 - 628.8 = -18.0 kJ/mol

O=CN1CCN(F)CC1 + N (ammonia) → NC(=O)N1CCN(F)CC1 + [H][H] (hydrogen)
Broken: C-H in O=CN1CCN(F)CC1 395.4, N-H in N (ammonia) 448.6
Formed: C-N in NC(=O)N1CCN(F)CC1 398.4, H-H in [H][H] (hydrogen) 435.4
ΔH = 844.0 - 833.8 = 10.2 kJ/mol

O=CN1CCN(S)CC1 + BrBr (bromine) → O=CBr + SN1CCN(Br)CC1
Broken: C-N in O=CN1CCN(S)CC1 396.0, Br-Br in BrBr (bromine) 192.5
Formed: C-Br in O=CBr 283.1, N-Br in SN1CCN(Br)CC1 199.2
ΔH = 588.5 - 482.3 = 106.2 kJ/mol

O=[N+]([O-])N1CCN(CO)CC1 + S (hydrogen sulfide) → OCS + O=[N+]([O-])N1CCNCC1
Broken: C-N in O=[N+]([O-])N1CCN(CO)CC1 343.7, S-H in S (hydrogen sulfide) 380.5
Formed: C-S in OCS 304.6, N-H in O=[N+]([O-])N1CCNCC1 400.9
ΔH = 724.2 - 705.5 = 18.7 kJ/mol